**Computed bond dissociation enthalpy by substituent (isolated molecules, 298.15 K, from a machine-learned potential, ±2 kJ/mol)**

substituent: molecule, product, bond dissociation enthalpy (kJ/mol)
acetyl: CC(=O)c1cccc(CC(C)(C)C)c1, CC(=O)c1c[c]cc(CC(C)(C)C)c1 + [H], 471.1
4-fluorophenyl: CC(C)(C)Cc1cccc(-c2ccc(F)cc2)c1, CC(C)(C)Cc1c[c]cc(-c2ccc(F)cc2)c1 + [H], 470.6
carboxymethyl: CC(C)(C)Cc1cccc(CC(=O)O)c1, CC(C)(C)Cc1c[c]cc(CC(=O)O)c1 + [H], 470.8
H: CC(C)(C)Cc1ccccc1, CC(C)(C)Cc1c[c]ccc1 + [H], 470.4
sulfooxy: CC(C)(C)Cc1cccc(OS(=O)(=O)O)c1, CC(C)(C)Cc1c[c]cc(OS(=O)(=O)O)c1 + [H], 473.1
methoxy: COc1cccc(CC(C)(C)C)c1, COc1c[c]cc(CC(C)(C)C)c1 + [H], 469.6
diazomethyl: CC(C)(C)Cc1cccc(C=[N+]=[N-])c1, CC(C)(C)Cc1c[c]cc(C=[N+]=[N-])c1 + [H], 470.4
peroxycarboxy: CC(C)(C)Cc1cccc(C(=O)OO)c1, CC(C)(C)Cc1c[c]cc(C(=O)OO)c1 + [H], 473.1

acetyl: CC(=O)c1cccc(C(=O)CC#N)c1, CC(=O)c1[c]ccc(C(=O)CC#N)c1 + [H], 470.8
formyl: N#CCC(=O)c1cccc(C=O)c1, N#CCC(=O)c1cc[c]c(C=O)c1 + [H], 476.2
amino: N#CCC(=O)c1cccc(N)c1, N#CCC(=O)c1cc[c]c(N)c1 + [H], 474.6
methoxy: COc1cccc(C(=O)CC#N)c1, COc1[c]ccc(C(=O)CC#N)c1 + [H], 474.5
chloro: N#CCC(=O)c1cccc(Cl)c1, N#CCC(=O)c1cc[c]c(Cl)c1 + [H], 480.4
mercapto: N#CCC(=O)c1cccc(S)c1, N#CCC(=O)c1cc[c]c(S)c1 + [H], 475.5
acetoxy: CC(=O)Oc1cccc(C(=O)CC#N)c1, CC(=O)Oc1[c]ccc(C(=O)CC#N)c1 + [H], 478.1
methyl: Cc1cccc(C(=O)CC#N)c1, Cc1[c]ccc(C(=O)CC#N)c1 + [H], 471.7

acetamido: CC(=O)NCOC(=O)C(O)O, CC(=O)NCOC(=O)[C](O)O + [H], 362.1
methoxy: COCOC(=O)C(O)O, COCOC(=O)[C](O)O + [H], 349.9
methyl: CCOC(=O)C(O)O, CCOC(=O)[C](O)O + [H], 343.2
bromo: O=C(OCBr)C(O)O, O=C(OCBr)[C](O)O + [H], 346.8
methoxycarbonyl: COC(=O)COC(=O)C(O)O, COC(=O)COC(=O)[C](O)O + [H], 346.0
acetyl: CC(=O)COC(=O)C(O)O, CC(=O)COC(=O)[C](O)O + [H], 343.7
mercapto: O=C(OCS)C(O)O, O=C(OCS)[C](O)O + [H], 349.9
amino: NCOC(=O)C(O)O, NCOC(=O)[C](O)O + [H], 353.4